Computed positions (Å), molecules relaxed and distorted. Atoms in the order of the SMILES, hydrogens last

C=CCCOC(=N)CC(=O)OC:

Relaxed:
Positions:
C1 4.397 -1.821 -0.131
C2 3.362 -1.104 0.305
C3 2.486 -1.504 1.451
C4 1.034 -1.669 1.049
O5 0.566 -0.382 0.625
C6 -0.720 -0.340 0.216
N7 -1.454 -1.368 0.215
C8 -1.028 1.077 -0.194
C9 -2.427 1.363 -0.671
O10 -3.331 0.575 -0.793
O11 -2.546 2.665 -0.959
C12 -3.845 3.054 -1.428
H13 4.673 -2.753 0.344
H14 4.996 -1.495 -0.969
H15 3.110 -0.174 -0.191
H16 2.835 -2.450 1.868
H17 2.539 -0.756 2.244
H18 0.421 -2.013 1.880
H19 0.920 -2.378 0.229
H20 -2.378 -1.120 -0.128
H21 -0.812 1.742 0.643
H22 -0.335 1.373 -0.982
H23 -3.777 4.121 -1.610
H24 -4.596 2.839 -0.673
H25 -4.091 2.521 -2.341

194.8 kcal/mol higher:
Positions:
C1 4.371 -1.678 -0.244
C2 3.287 -1.099 0.342
C3 2.504 -1.540 1.427
C4 1.092 -1.704 0.996
O5 0.693 -0.240 0.546
C6 -0.722 -0.494 0.326
N7 -1.410 -1.632 0.115
C8 -1.057 1.106 -0.157
C9 -2.546 1.502 -0.789
O10 -3.145 0.385 -0.682
O11 -2.497 2.722 -0.873
C12 -4.060 3.156 -1.277
H13 4.712 -2.654 0.312
H14 4.975 -1.462 -1.111
H15 3.126 -0.252 -0.157
H16 2.755 -2.382 1.797
H17 2.582 -0.743 2.402
H18 0.515 -1.923 1.983
H19 0.888 -2.524 0.337
H20 -2.389 -1.103 -0.173
H21 -0.932 1.810 0.742
H22 -0.393 1.298 -0.920
H23 -3.888 4.281 -1.719
H24 -4.521 2.589 -0.733
H25 -4.244 2.584 -2.244

C#C[C@@H]1CCC[C@H](P(C)(C)=O)C1:

Relaxed:
Positions:
C1 -1.268 0.780 4.214
C2 -1.306 0.553 3.031
C3 -1.327 0.249 1.601
C4 -1.894 -1.150 1.339
C5 -1.903 -1.457 -0.152
C6 -0.509 -1.321 -0.757
C7 0.073 0.073 -0.500
P8 1.761 0.184 -1.168
C9 1.576 0.006 -2.955
C10 2.251 1.906 -0.952
O11 2.697 -0.786 -0.565
C12 0.078 0.383 1.000
H13 -1.236 0.984 5.256
H14 -1.980 0.977 1.109
H15 -1.273 -1.880 1.866
H16 -2.899 -1.221 1.755
H17 -2.283 -2.466 -0.321
H18 -2.587 -0.772 -0.659
H19 -0.550 -1.525 -1.828
H20 0.162 -2.062 -0.315
H21 -0.539 0.821 -1.020
H22 1.308 -1.022 -3.188
H23 2.533 0.227 -3.424
H24 0.817 0.679 -3.350
H25 3.189 2.067 -1.481
H26 1.496 2.590 -1.340
H27 2.414 2.105 0.105
H28 0.451 1.390 1.190
H29 0.752 -0.312 1.507

152.6 kcal/mol higher:
Positions:
C1 -1.265 0.880 4.161
C2 -1.361 0.555 3.134
C3 -1.397 0.101 1.610
C4 -1.843 -1.060 1.303
C5 -1.979 -1.415 -0.110
C6 -0.476 -1.390 -0.897
C7 -0.012 0.093 -0.636
P8 1.795 0.113 -1.116
C9 1.604 -0.044 -3.031
C10 2.305 1.876 -1.037
O11 2.820 -0.750 -0.602
C12 0.049 0.297 1.100
H13 -1.180 0.972 5.283
H14 -2.009 1.088 1.273
H15 -1.213 -1.802 1.733
H16 -2.713 -1.251 1.782
H17 -2.310 -2.418 -0.311
H18 -2.598 -0.876 -0.685
H19 -0.537 -1.496 -1.828
H20 0.092 -1.988 -0.375
H21 -0.648 0.951 -1.104
H22 1.256 -1.115 -3.144
H23 2.532 0.248 -3.430
H24 0.853 0.777 -3.344
H25 3.273 2.079 -1.409
H26 1.630 2.648 -1.232
H27 2.491 2.064 0.050
H28 0.456 1.286 1.253
H29 0.654 -0.365 1.400